# Conformers, calculated (isolated molecules, atoms numbered as in the SMILES, hydrogens last, ±0.004 eV)

## CC(=O)[C@]1(CN[C@H]2OCC[C@@H]2C#N)CNCN1C(=O)O

conformer: shape, ΔE (eV)
- 1: C1-C2-C4-C5 -160°; C2-C4-C5-N6 -66°; C4-C5-N6-C7 -163°; C5-N6-C7-O8 72°; C16-N17-C18-O19 -179°; hydrogen bond N6-H···O3 2.18 Å, 0.000
- 2: C1-C2-C4-C5 -100°; C2-C4-C5-N6 168°; C4-C5-N6-C7 144°; C5-N6-C7-O8 61°; C16-N17-C18-O19 170°, 0.023
- 3: C1-C2-C4-C5 -107°; C2-C4-C5-N6 -74°; C4-C5-N6-C7 172°; C5-N6-C7-O8 -49°; C16-N17-C18-O19 177°; hydrogen bond N6-H···O3 2.17 Å, 0.104
- 4: C1-C2-C4-C5 -160°; C2-C4-C5-N6 174°; C4-C5-N6-C7 167°; C5-N6-C7-O8 65°; C16-N17-C18-O19 5°, 0.116
- 5: C1-C2-C4-C5 3°; C2-C4-C5-N6 -56°; C4-C5-N6-C7 -57°; C5-N6-C7-O8 79°; C16-N17-C18-O19 -163°, 0.143

## CC(=O)[C@]1(CN[C@@H]2OCC[C@H]2C#N)CNCN1C(=O)O

- 1: C1-C2-C4-C5 -157°; C2-C4-C5-N6 -166°; C4-C5-N6-C7 -93°; C5-N6-C7-O8 89°; C16-N17-C18-O19 0°; hydrogen bond N15-H···O8 2.29 Å, 0.000
- 2: C1-C2-C4-C5 -158°; C2-C4-C5-N6 -179°; C4-C5-N6-C7 160°; C5-N6-C7-O8 -72°; C16-N17-C18-O19 1°, 0.036
- 3: C1-C2-C4-C5 -123°; C2-C4-C5-N6 -169°; C4-C5-N6-C7 -82°; C5-N6-C7-O8 66°; C16-N17-C18-O19 179°, 0.122
- 4: C1-C2-C4-C5 22°; C2-C4-C5-N6 178°; C4-C5-N6-C7 169°; C5-N6-C7-O8 178°; C16-N17-C18-O19 -172°, 0.123
- 5: C1-C2-C4-C5 -146°; C2-C4-C5-N6 159°; C4-C5-N6-C7 -169°; C5-N6-C7-O8 -172°; C16-N17-C18-O19 167°, 0.132

## CC(=O)[C@]1(CN[C@@H]2OCC[C@@H]2C#N)CNCN1C(=O)O

- 1: C1-C2-C4-C5 -163°; C2-C4-C5-N6 -66°; C4-C5-N6-C7 -167°; C5-N6-C7-O8 -151°; C16-N17-C18-O19 1°; hydrogen bond N6-H···O3 2.20 Å; hydrogen bond N15-H···N13 2.28 Å, 0.000
- 2: C1-C2-C4-C5 -159°; C2-C4-C5-N6 -68°; C4-C5-N6-C7 -175°; C5-N6-C7-O8 -58°; C16-N17-C18-O19 -178°; hydrogen bond N6-H···O3 2.10 Å, 0.015
- 3: C1-C2-C4-C5 -54°; C2-C4-C5-N6 170°; C4-C5-N6-C7 -145°; C5-N6-C7-O8 -73°; C16-N17-C18-O19 171°, 0.109
- 4: C1-C2-C4-C5 -107°; C2-C4-C5-N6 44°; C4-C5-N6-C7 -171°; C5-N6-C7-O8 -58°; C16-N17-C18-O19 172°; hydrogen bond N6-H···O19 1.90 Å, 0.131
- 5: C1-C2-C4-C5 -151°; C2-C4-C5-N6 175°; C4-C5-N6-C7 173°; C5-N6-C7-O8 42°; C16-N17-C18-O19 -176°, 0.155

## CC(=O)[C@]1(CO)C[C@H]2[C@@H](C1)[C@]2(O)CCO

- 1: C1-C2-C4-C5 -167°; C2-C4-C5-O6 -64°; C4-C5-O6-H21 63°; C9-C11-O12-H28 171°; C9-C11-C13-C14 -151°; hydrogen bond O6-H···O3 2.06 Å; hydrogen bond O12-H···O15 1.97 Å, 0.000
- 2: C1-C2-C4-C5 168°; C2-C4-C5-O6 64°; C4-C5-O6-H21 -64°; C9-C11-O12-H28 170°; C9-C11-C13-C14 -150°; hydrogen bond O6-H···O3 2.06 Å; hydrogen bond O12-H···O15 1.97 Å, 0.002
- 3: C1-C2-C4-C5 -95°; C2-C4-C5-O6 -65°; C4-C5-O6-H21 37°; C9-C11-O12-H28 -103°; C9-C11-C13-C14 81°; hydrogen bond O6-H···O3 2.04 Å; hydrogen bond O12-H···O15 1.96 Å, 0.102
- 4: C1-C2-C4-C5 -38°; C2-C4-C5-O6 -56°; C4-C5-O6-H21 -66°; C9-C11-O12-H28 71°; C9-C11-C13-C14 85°; hydrogen bond O12-H···O3 1.88 Å; hydrogen bond O15-H···O12 1.99 Å, 0.111
- 5: C1-C2-C4-C5 167°; C2-C4-C5-O6 64°; C4-C5-O6-H21 -64°; C9-C11-O12-H28 -80°; C9-C11-C13-C14 81°; hydrogen bond O6-H···O3 2.06 Å, 0.173

## CC(=O)[C@]1(CO)CN1

- 1: C1-C2-C4-C5 23°; C2-C4-C5-O6 65°; C4-C5-O6-H14 59°; hydrogen bond N8-H···O3 2.22 Å, 0.000
- 2: C1-C2-C4-C5 27°; C2-C4-C5-O6 175°; C4-C5-O6-H14 -43°; hydrogen bond O6-H···N8 2.18 Å; hydrogen bond N8-H···O3 2.25 Å, 0.015
- 3: C1-C2-C4-C5 15°; C2-C4-C5-O6 -69°; C4-C5-O6-H14 -66°; hydrogen bond N8-H···O3 2.22 Å, 0.102
- 4: C1-C2-C4-C5 -160°; C2-C4-C5-O6 175°; C4-C5-O6-H14 102°, 0.151

## CC(=O)C1(CS(=O)(=O)Nc2ccc3c(c2)CCCC3)CC1

- 1: C1-C2-C4-C5 -20°; C2-C4-C5-S6 -109°; C4-C5-S6-O7 -69°; C5-S6-N9-C10 52°; S6-N9-C10-C11 54°, 0.000
- 2: C1-C2-C4-C5 -27°; C2-C4-C5-S6 -72°; C4-C5-S6-O7 44°; C5-S6-N9-C10 -57°; S6-N9-C10-C11 147°, 0.014
- 3: C1-C2-C4-C5 -24°; C2-C4-C5-S6 -73°; C4-C5-S6-O7 43°; C5-S6-N9-C10 -56°; S6-N9-C10-C11 150°, 0.015
- 4: C1-C2-C4-C5 -24°; C2-C4-C5-S6 -73°; C4-C5-S6-O7 176°; C5-S6-N9-C10 -56°; S6-N9-C10-C11 -32°, 0.016
- 5: C1-C2-C4-C5 -160°; C2-C4-C5-S6 86°; C4-C5-S6-O7 86°; C5-S6-N9-C10 -53°; S6-N9-C10-C11 -62°, 0.087